**Conformers of C[S@@](=O)[C@H](O)CO, computed (gas phase, atoms numbered as in the SMILES, hydrogens last, ±0.4 kJ/mol)**

conformer: shape, relative energy (kJ/mol)
1: C1-S2-C4-O5 -42°; S2-C4-O5-H12 -88°; S2-C4-C6-O7 78°; C4-C6-O7-H15 -63°; hydrogen bond O5-H···O7 2.07 Å; hydrogen bond O7-H···O3 1.94 Å, 0.0
2: C1-S2-C4-O5 -75°; S2-C4-O5-H12 -31°; S2-C4-C6-O7 174°; C4-C6-O7-H15 -51°; hydrogen bond O5-H···O3 1.95 Å, 7.6
3: C1-S2-C4-O5 -74°; S2-C4-O5-H12 -31°; S2-C4-C6-O7 -70°; C4-C6-O7-H15 169°; hydrogen bond O5-H···O3 1.93 Å, 11.7
4: C1-S2-C4-O5 -146°; S2-C4-O5-H12 35°; S2-C4-C6-O7 63°; C4-C6-O7-H15 49°; hydrogen bond O5-H···O3 1.99 Å, 14.2
5: C1-S2-C4-O5 -75°; S2-C4-O5-H12 -31°; S2-C4-C6-O7 -67°; C4-C6-O7-H15 -81°; hydrogen bond O5-H···O3 1.92 Å, 14.5